# Computed conformers (gas phase, atoms numbered as in the SMILES, hydrogens last, ±0.004 eV)

## COC(=O)/C(=C\c1ccc(C#N)cc1)C1CC1

conformer: shape, energy above the lowest (eV)
1: C1-O2-C3-O4 4°; O2-C3-C5-C6 62°; C5-C6-C7-C8 38°; C3-C5-C15-C16 28°, 0.000
2: C1-O2-C3-O4 -3°; O2-C3-C5-C6 -57°; C5-C6-C7-C8 145°; C3-C5-C15-C16 157°, 0.049
3: C1-O2-C3-O4 1°; O2-C3-C5-C6 101°; C5-C6-C7-C8 147°; C3-C5-C15-C16 38°, 0.068
4: C1-O2-C3-O4 -4°; O2-C3-C5-C6 -49°; C5-C6-C7-C8 142°; C3-C5-C15-C16 -159°, 0.074
5: C1-O2-C3-O4 0°; O2-C3-C5-C6 -139°; C5-C6-C7-C8 39°; C3-C5-C15-C16 145°, 0.077

## COC(=O)/C(=C/c1ccc(F)cc1)C1CC1

1: C1-O2-C3-O4 0°; O2-C3-C5-C6 -170°; C5-C6-C7-C8 -31°; C3-C5-C14-C15 65°, 0.000
2: C1-O2-C3-O4 1°; O2-C3-C5-C6 10°; C5-C6-C7-C8 -30°; C3-C5-C14-C15 134°, 0.010

## COC(=O)/C=C(\C#N)C1CC1

1: C1-O2-C3-O4 0°; O2-C3-C5-C6 -178°; C5-C6-C9-C10 19°, 0.000
2: C1-O2-C3-O4 -1°; O2-C3-C5-C6 -10°; C5-C6-C9-C10 -94°, 0.005

## COC(=O)/C=C(/C(C)C)C1CC1

1: C1-O2-C3-O4 0°; O2-C3-C5-C6 -178°; C5-C6-C7-C8 21°; C5-C6-C10-C11 177°, 0.000
2: C1-O2-C3-O4 3°; O2-C3-C5-C6 43°; C5-C6-C7-C8 119°; C5-C6-C10-C11 122°, 0.049
3: C1-O2-C3-O4 0°; O2-C3-C5-C6 -157°; C5-C6-C7-C8 -109°; C5-C6-C10-C11 115°, 0.065
4: C1-O2-C3-O4 3°; O2-C3-C5-C6 51°; C5-C6-C7-C8 -112°; C5-C6-C10-C11 107°, 0.089
5: C1-O2-C3-O4 3°; O2-C3-C5-C6 42°; C5-C6-C7-C8 55°; C5-C6-C10-C11 43°, 0.114

## COC(=O)/C=C(/C1CC1)[N+](=O)[O-]

1: C1-O2-C3-O4 0°; O2-C3-C5-C6 -180°; C5-C6-C7-C8 143°; C5-C6-N10-O11 -93°, 0.000
2: C1-O2-C3-O4 -1°; O2-C3-C5-C6 177°; C5-C6-C7-C8 96°; C5-C6-N10-O11 98°, 0.040
3: C1-O2-C3-O4 -2°; O2-C3-C5-C6 -12°; C5-C6-C7-C8 96°; C5-C6-N10-O11 -83°, 0.046

## COC(=O)/C=C(\C1CC1)[N+](=O)[O-]

1: C1-O2-C3-O4 0°; O2-C3-C5-C6 160°; C5-C6-C7-C8 -48°; C5-C6-N10-O11 24°, 0.000
2: C1-O2-C3-O4 -1°; O2-C3-C5-C6 -165°; C5-C6-C7-C8 52°; C5-C6-N10-O11 151°, 0.001
3: C1-O2-C3-O4 2°; O2-C3-C5-C6 52°; C5-C6-C7-C8 109°; C5-C6-N10-O11 -16°, 0.022